Electron affinities of radicals (calculated, isolated molecules, 298.15 K, from a machine-learned potential, ±2 kJ/mol)

radical,anion,electron affinity (kJ/mol)
CN(C)c1cnccc1C[O],CN(C)c1cnccc1C[O-],231
CN(C)c1cnccc1C([NH])=O,CN(C)c1cnccc1C([NH-])=O,317